## Computed tautomeric equilibria (isolated molecules, 298.15 K, ±0.3 to 0.7 kcal/mol)

{"tautomer_a": "NC(C(=O)O)c1ccccc1", "tautomer_b": "N=C(c1ccccc1)C(O)O", "delta_h_a_to_b_kcal_per_mol": 17.2, "delta_g_a_to_b_kcal_per_mol": 17.5, "b_at_equilibrium": "<1"}
{"tautomer_a": "NC(C(=O)O)c1ccccc1", "tautomer_b": "NC(=C(O)O)c1ccccc1", "delta_h_a_to_b_kcal_per_mol": 17.0, "delta_g_a_to_b_kcal_per_mol": 17.8, "b_at_equilibrium": "<1"}
{"tautomer_a": "NNc1nc(C=O)ns1", "tautomer_b": "NN=c1[nH]c(C=O)ns1", "delta_h_a_to_b_kcal_per_mol": 4.1, "delta_g_a_to_b_kcal_per_mol": 3.7, "b_at_equilibrium": "<1"}
{"tautomer_a": "NNc1nc(C=O)ns1", "tautomer_b": "N=NC1=NC(=CO)NS1", "delta_h_a_to_b_kcal_per_mol": 38.6, "delta_g_a_to_b_kcal_per_mol": 38.5, "b_at_equilibrium": "<1"}
{"tautomer_a": "NNc1nc(C=O)ns1", "tautomer_b": "N=NC1=NC(C=O)NS1", "delta_h_a_to_b_kcal_per_mol": 35.2, "delta_g_a_to_b_kcal_per_mol": 35.0, "b_at_equilibrium": "<1"}
{"tautomer_a": "NNc1nc(C=O)ns1", "tautomer_b": "NN=c1nc(C=O)[nH]s1", "delta_h_a_to_b_kcal_per_mol": 12.4, "delta_g_a_to_b_kcal_per_mol": 11.6, "b_at_equilibrium": "<1"}
{"tautomer_a": "CCC1CN(OC(C)=O)CCO1", "tautomer_b": "C=C(O)ON1CCOC(CC)C1", "delta_h_a_to_b_kcal_per_mol": 24.1, "delta_g_a_to_b_kcal_per_mol": 24.7, "b_at_equilibrium": "<1"}
{"tautomer_a": "O=C(CC(F)(F)F)N=Cc1ccncc1", "tautomer_b": "OC(=CC(F)(F)F)N=Cc1ccncc1", "delta_h_a_to_b_kcal_per_mol": 10.7, "delta_g_a_to_b_kcal_per_mol": 11.0, "b_at_equilibrium": "<1"}
{"tautomer_a": "CC(=O)NC=CO", "tautomer_b": "C=C(O)NCC=O", "delta_h_a_to_b_kcal_per_mol": 20.9, "delta_g_a_to_b_kcal_per_mol": 20.6, "b_at_equilibrium": "<1"}
{"tautomer_a": "CC(=O)NC=CO", "tautomer_b": "CC(O)=NC=CO", "delta_h_a_to_b_kcal_per_mol": 12.3, "delta_g_a_to_b_kcal_per_mol": 12.1, "b_at_equilibrium": "<1"}
{"tautomer_a": "CC(=O)NC=CO", "tautomer_b": "CC(=O)NCC=O", "delta_h_a_to_b_kcal_per_mol": -4.1, "delta_g_a_to_b_kcal_per_mol": -5.2, "b_at_equilibrium": ">99"}
{"tautomer_a": "CC(=O)NC=CO", "tautomer_b": "C=C(O)NC=CO", "delta_h_a_to_b_kcal_per_mol": 26.8, "delta_g_a_to_b_kcal_per_mol": 27.2, "b_at_equilibrium": "<1"}
{"tautomer_a": "COCOC(=O)NCC(F)(F)F", "tautomer_b": "COCOC(O)=NCC(F)(F)F", "delta_h_a_to_b_kcal_per_mol": 18.8, "delta_g_a_to_b_kcal_per_mol": 18.4, "b_at_equilibrium": "<1"}
{"tautomer_a": "CCOC(=O)C=CNC(C)=O", "tautomer_b": "C=C(O)N=CC=C(O)OCC", "delta_h_a_to_b_kcal_per_mol": 37.9, "delta_g_a_to_b_kcal_per_mol": 39.2, "b_at_equilibrium": "<1"}
{"tautomer_a": "CCOC(=O)C=CNC(C)=O", "tautomer_b": "CCOC(=O)CC=NC(C)=O", "delta_h_a_to_b_kcal_per_mol": 15.6, "delta_g_a_to_b_kcal_per_mol": 15.0, "b_at_equilibrium": "<1"}
{"tautomer_a": "CCOC(=O)C=CNC(C)=O", "tautomer_b": "C=C(O)NC=CC(=O)OCC", "delta_h_a_to_b_kcal_per_mol": 23.2, "delta_g_a_to_b_kcal_per_mol": 23.9, "b_at_equilibrium": "<1"}
{"tautomer_a": "C#CCCNC(=O)CN", "tautomer_b": "C#CCCNC(O)=CN", "delta_h_a_to_b_kcal_per_mol": 26.2, "delta_g_a_to_b_kcal_per_mol": 26.3, "b_at_equilibrium": "<1"}
{"tautomer_a": "C#CCCNC(=O)CN", "tautomer_b": "C#CCCN=C(O)CN", "delta_h_a_to_b_kcal_per_mol": 13.8, "delta_g_a_to_b_kcal_per_mol": 13.7, "b_at_equilibrium": "<1"}
{"tautomer_a": "C#CCCNC(=O)CN", "tautomer_b": "C#CCCNC(O)C=N", "delta_h_a_to_b_kcal_per_mol": 24.2, "delta_g_a_to_b_kcal_per_mol": 24.6, "b_at_equilibrium": "<1"}
{"tautomer_a": "CCN1CCOC([N+](=O)[O-])C1", "tautomer_b": "CCN1CCOC(=[N+]([O-])O)C1", "delta_h_a_to_b_kcal_per_mol": 15.8, "delta_g_a_to_b_kcal_per_mol": 15.2, "b_at_equilibrium": "<1"}
{"tautomer_a": "CNC(=O)CBr", "tautomer_b": "CNC(O)=CBr", "delta_h_a_to_b_kcal_per_mol": 22.7, "delta_g_a_to_b_kcal_per_mol": 23.8, "b_at_equilibrium": "<1"}
{"tautomer_a": "CNC(=O)CBr", "tautomer_b": "CN=C(O)CBr", "delta_h_a_to_b_kcal_per_mol": 15.0, "delta_g_a_to_b_kcal_per_mol": 15.2, "b_at_equilibrium": "<1"}
{"tautomer_a": "O=C(O)C1CCCC(OP(=O)(O)O)C1", "tautomer_b": "O=P(O)(O)OC1CCCC(=C(O)O)C1", "delta_h_a_to_b_kcal_per_mol": 22.3, "delta_g_a_to_b_kcal_per_mol": 23.2, "b_at_equilibrium": "<1"}
{"tautomer_a": "C=Cc1ccc(CC(=O)O)cc1", "tautomer_b": "C=Cc1ccc(C=C(O)O)cc1", "delta_h_a_to_b_kcal_per_mol": 20.9, "delta_g_a_to_b_kcal_per_mol": 21.1, "b_at_equilibrium": "<1"}